Calculated reaction thermochemistry (gas phase, 298.15 K, ±0.9 kcal/mol)

reaction,ΔH (kcal/mol)
CC(=O)Nc1cc2cccc(OC(C)=O)c2[nH]1 + water (O) -> CC(=O)Nc1cc2cccc(O)c2[nH]1 + acetic acid (CC(=O)O),-1.8